Electron affinities of radicals (computed, gas phase, 298.15 K, ±0.6 kcal/mol)

radical: anion | electron affinity (kcal/mol)
[NH]C(NC(=O)c1ccccc1)c1ccccc1: [NH-]C(NC(=O)c1ccccc1)c1ccccc1 | 43.2
C=CCC(O)C([O])CC(F)(F)F: C=CCC(O)C([O-])CC(F)(F)F | 69.8
C=CCC([O])C(O)CC(F)(F)F: C=CCC([O-])C(O)CC(F)(F)F | 71.2
NC([N]C(=O)c1ccccc1)c1ccccc1: NC([N-]C(=O)c1ccccc1)c1ccccc1 | 75.2